## Conformers of C(=C/[C@H]1N[C@H]2CCCC[C@H]2CS1)/[C@H]1CS1, computed (isolated molecules, atoms numbered as in the SMILES, hydrogens last, from a machine-learned potential, ±0.4 kJ/mol)

| conformer | shape | ΔE (kJ/mol) |
| --- | --- | --- |
| 1 | C1-C2-C3-N4 27°; C2-C1-C13-C14 152° | 0.0 |
| 2 | C1-C2-C3-N4 144°; C2-C1-C13-C14 153° | 0.9 |
| 3 | C1-C2-C3-N4 133°; C2-C1-C13-C14 47° | 2.6 |
| 4 | C1-C2-C3-N4 -66°; C2-C1-C13-C14 146° | 6.3 |
| 5 | C1-C2-C3-N4 -51°; C2-C1-C13-C14 149° | 7.2 |